## Bonds broken and formed, calculated (isolated molecules, 298.15 K, bond dissociation enthalpies in kJ/mol, from a machine-learned potential, ±2 kJ/mol)

C#CCC(=O)CCC + hydrogen sulfide (S) → CCS + (2-oxopropyl)acetylene (C#CCC(C)=O): ΔH 16.0 kJ/mol
  broken: C-C in C#CCC(=O)CCC 347.7, S-H in hydrogen sulfide (S) 380.5
  formed: C-S in CCS 310.7, C-H in (2-oxopropyl)acetylene (C#CCC(C)=O) 401.5

Nc1c[nH]c2cc(CO)ccc12 + hydrogen ([H][H]) → water (O) + Cc1ccc2c(N)c[nH]c2c1: ΔH -94.3 kJ/mol
  broken: O-C in Nc1c[nH]c2cc(CO)ccc12 336.4, H-H in hydrogen ([H][H]) 435.4
  formed: O-H in water (O) 496.4, C-H in Cc1ccc2c(N)c[nH]c2c1 369.7

CP(C)C(Cl)CCc1ccc(C(F)(F)F)cc1 + hydrogen sulfide (S) → FC(F)(F)c1ccc(CCS)cc1 + CP(C)CCl: ΔH 28.1 kJ/mol
  broken: C-C in CP(C)C(Cl)CCc1ccc(C(F)(F)F)cc1 361.7, S-H in hydrogen sulfide (S) 380.5
  formed: C-S in FC(F)(F)c1ccc(CCS)cc1 316.2, C-H in CP(C)CCl 397.9